**Computed reaction enthalpies from bond strengths (isolated molecules, 298.15 K, bond dissociation enthalpies in kJ/mol, from a machine-learned potential, ±2 kJ/mol)**

NCCCCCCC1CC1 + Cl → NCCCCCl + CCC1CC1
Broken: C-C in NCCCCCCC1CC1 369.6, Cl-H in Cl 431.1
Formed: C-Cl in NCCCCCl 357.8, C-H in CCC1CC1 424.2
ΔH = 800.7 - 782.0 = 18.7 kJ/mol

NCCCCCCCc1ccccc1 + Br → BrCCCCCc1ccccc1 + CCN
Broken: C-C in NCCCCCCCc1ccccc1 373.5, Br-H in Br 364.7
Formed: C-Br in BrCCCCCc1ccccc1 299.5, C-H in CCN 425.7
ΔH = 738.2 - 725.2 = 13.0 kJ/mol

NCCCCCC[N+](=O)[O-] + ClCl → O=[N+]([O-])CCCl + NCCCCCl
Broken: C-C in NCCCCCC[N+](=O)[O-] 380.5, Cl-Cl in ClCl 242.0
Formed: C-Cl in O=[N+]([O-])CCCl 349.4, C-Cl in NCCCCCl 357.8
ΔH = 622.5 - 707.2 = -84.7 kJ/mol